# Conformers (computed, isolated molecules, atoms numbered as in the SMILES, hydrogens last, machine-learned potential, ±0.4 kJ/mol)

## O=C(O)/C=C/C(=O)OCC1CCC1

conformer: shape | energy above the lowest (kJ/mol)
1: O1-C2-O3-H14 0°; O1-C2-C4-C5 0°; C4-C5-C6-O7 0°; C5-C6-O8-C9 180°; C6-O8-C9-C10 -180° | 0.0
2: O1-C2-O3-H14 0°; O1-C2-C4-C5 0°; C4-C5-C6-O7 0°; C5-C6-O8-C9 180°; C6-O8-C9-C10 -179° | 0.1
3: O1-C2-O3-H14 0°; O1-C2-C4-C5 0°; C4-C5-C6-O7 -1°; C5-C6-O8-C9 178°; C6-O8-C9-C10 -83° | 0.2
4: O1-C2-O3-H14 0°; O1-C2-C4-C5 -1°; C4-C5-C6-O7 -2°; C5-C6-O8-C9 178°; C6-O8-C9-C10 -96° | 0.9
5: O1-C2-O3-H14 0°; O1-C2-C4-C5 -180°; C4-C5-C6-O7 0°; C5-C6-O8-C9 180°; C6-O8-C9-C10 -180° | 1.4

## O=C(O)/C=C\C(=O)OCC1CCC1

1: O1-C2-O3-H14 179°; O1-C2-C4-C5 -177°; C4-C5-C6-O7 -2°; C5-C6-O8-C9 180°; C6-O8-C9-C10 179°; hydrogen bond O3-H···O7 1.64 Å | 0.0
2: O1-C2-O3-H14 -180°; O1-C2-C4-C5 179°; C4-C5-C6-O7 0°; C5-C6-O8-C9 -180°; C6-O8-C9-C10 -180°; hydrogen bond O3-H···O7 1.64 Å | 0.2
3: O1-C2-O3-H14 -179°; O1-C2-C4-C5 176°; C4-C5-C6-O7 4°; C5-C6-O8-C9 178°; C6-O8-C9-C10 -92°; hydrogen bond O3-H···O7 1.64 Å | 0.8
4: O1-C2-O3-H14 -179°; O1-C2-C4-C5 178°; C4-C5-C6-O7 1°; C5-C6-O8-C9 -179°; C6-O8-C9-C10 100°; hydrogen bond O3-H···O7 1.64 Å | 1.4
5: O1-C2-O3-H14 -180°; O1-C2-C4-C5 179°; C4-C5-C6-O7 1°; C5-C6-O8-C9 179°; C6-O8-C9-C10 -83°; hydrogen bond O3-H···O7 1.64 Å | 1.9